Bond lengths and angles of CCOCc1c(C(=O)OC)c[nH]c1C(=O)O[C@H]1CC[C@@H]1CO (computed, gas phase, atoms numbered as in the SMILES, hydrogens last):

{"bond": "C1-C2", "length_angstrom": 1.509}
{"bond": "C2-O3", "length_angstrom": 1.415}
{"bond": "O3-C4", "length_angstrom": 1.418}
{"bond": "C4-C5", "length_angstrom": 1.502}
{"bond": "C5:C6", "length_angstrom": 1.425}
{"bond": "C6-C7", "length_angstrom": 1.469}
{"bond": "C7=O8", "length_angstrom": 1.209}
{"bond": "C7-O9", "length_angstrom": 1.339}
{"bond": "O9-C10", "length_angstrom": 1.431}
{"bond": "C6:C11", "length_angstrom": 1.384}
{"bond": "C11:N12", "length_angstrom": 1.345}
{"bond": "N12:C13", "length_angstrom": 1.374}
{"bond": "C13-C14", "length_angstrom": 1.457}
{"bond": "C14=O15", "length_angstrom": 1.219}
{"bond": "C14-O16", "length_angstrom": 1.331}
{"bond": "O16-C17", "length_angstrom": 1.434}
{"bond": "C17-C18", "length_angstrom": 1.525}
{"bond": "C18-C19", "length_angstrom": 1.547}
{"bond": "C19-C20", "length_angstrom": 1.549}
{"bond": "C20-C21", "length_angstrom": 1.511}
{"bond": "C21-O22", "length_angstrom": 1.411}
{"bond": "C13:C5", "length_angstrom": 1.387}
{"bond": "C20-C17", "length_angstrom": 1.541}

{"angle": "C1-C2-O3", "value_degrees": 107.9}
{"angle": "C2-O3-C4", "value_degrees": 112.9}
{"angle": "O3-C4-C5", "value_degrees": 112.2}
{"angle": "C4-C5-C6", "value_degrees": 126.7}
{"angle": "C4-C5-C13", "value_degrees": 127.6}
{"angle": "C6-C5-C13", "value_degrees": 105.7}
{"angle": "C5-C6-C7", "value_degrees": 131.1}
{"angle": "C5-C6-C11", "value_degrees": 107.9}
{"angle": "C7-C6-C11", "value_degrees": 121.0}
{"angle": "C6-C7-O8", "value_degrees": 123.7}
{"angle": "C6-C7-O9", "value_degrees": 112.9}
{"angle": "O8-C7-O9", "value_degrees": 123.4}
{"angle": "C7-O9-C10", "value_degrees": 114.4}
{"angle": "C6-C11-N12", "value_degrees": 108.0}